Calculated bond strengths (isolated molecules, 298.15 K, some bonds left out, ±1.8 kJ/mol)

O=C(O)CBS:

| bond | radicals formed | bond dissociation enthalpy (kJ/mol) |
| --- | --- | --- |
| S-H | O=C(O)CB[S] + [H] | 361 |
| C-C | O=[C]O + [CH2]BS | 365 |
| C-H | O=C(O)[CH]BS + [H] | 386 |
| C-B | [CH2]C(=O)O + [BH]S | 416 |
| B-H | O=C(O)C[B]S + [H] | 436 |
| O-H | [O]C(=O)CBS + [H] | 458 |
| C-O | O=[C]CBS + [OH] | 459 |
| B-S | [BH]CC(=O)O + [SH] | 476 |

OCCC(O)Br:

| bond | radicals formed | bond dissociation enthalpy (kJ/mol) |
| --- | --- | --- |
| C-Br | O[CH]CCO + [Br] | 291 |
| C-C | [CH2]O + [CH2]C(O)Br | 367 |
| C-C | [CH2]CO + O[CH]Br | 383 |
| C-H | O[CH]CC(O)Br + [H] | 402 |
| C-O | [OH] + [CH2]CC(O)Br | 405 |
| C-H | OCC[C](O)Br + [H] | 405 |
| C-O | OCC[CH]Br + [OH] | 416 |
| O-H | [O]CCC(O)Br + [H] | 444 |
| O-H | [O]C(Br)CCO + [H] | 448 |

CC(C)(C)C1CS1:

| bond | radicals formed | bond dissociation enthalpy (kJ/mol) |
| --- | --- | --- |
| C-C | C[C](C)C + [CH]1CS1 | 376 |
| C-H | CC(C)(C)[C]1CS1 + [H] | 416 |
| C-H | CC(C)(C)C1[CH]S1 + [H] | 421 |
| C-H | [CH2]C(C)(C)C1CS1 + [H] | 428 |

O=C1C=CC=CC1Cl:

| bond | radicals formed | bond dissociation enthalpy (kJ/mol) |
| --- | --- | --- |
| C-Cl | O=C1[CH]C=CC=C1 + [Cl] | 205 |
| C-H | O=C1C=CC=C[C]1Cl + [H] | 274 |
| C-H | O=C1C=[C]C=CC1Cl + [H] | 464 |
| C-H | O=C1C=CC=[C]C1Cl + [H] | 468 |
| C-H | O=C1C=C[C]=CC1Cl + [H] | 471 |
| C-H | O=C1[C]=CC=CC1Cl + [H] | 478 |

N#CCCC=N:

| bond | radicals formed | bond dissociation enthalpy (kJ/mol) |
| --- | --- | --- |
| C-C | [CH2]C#N + [CH2]C=N | 308 |
| C-H | N#CC[CH]C=N + [H] | 378 |
| C-C | [CH2]CC#N + [CH]=N | 381 |
| N-H | [N]=CCCC#N + [H] | 383 |
| C-H | N#C[CH]CC=N + [H] | 391 |
| C-H | N#CCC[C]=N + [H] | 403 |
| C-C | [C]#N + [CH2]CC=N | 511 |

CS(=O)C=CC=CN:

| bond | radicals formed | bond dissociation enthalpy (kJ/mol) |
| --- | --- | --- |
| C-S | [CH3] + NC=CC=C[S]=O | 203 |
| C-S | C[S]=O + [CH]=CC=CN | 280 |
| N-H | CS(=O)C=CC=C[NH] + [H] | 346 |
| C-H | [CH2]S(=O)C=CC=CN + [H] | 429 |
| C-H | CS(=O)C=[C]C=CN + [H] | 429 |
| C-N | [CH]=CC=CS(C)=O + [NH2] | 440 |
| C-H | CS(=O)C=C[C]=CN + [H] | 443 |
| C-H | CS(=O)C=CC=[C]N + [H] | 453 |
| C-H | CS(=O)[C]=CC=CN + [H] | 455 |
| C-C | [CH]=CS(C)=O + [CH]=CN | 499 |

NCc1coc(CO)n1:

| bond | radicals formed | bond dissociation enthalpy (kJ/mol) |
| --- | --- | --- |
| C-N | [NH2] + [CH2]c1coc(CO)n1 | 311 |
| C-O | [CH2]c1nc(CN)co1 + [OH] | 339 |
| C-H | N[CH]c1coc(CO)n1 + [H] | 340 |
| C-H | NCc1coc([CH]O)n1 + [H] | 342 |
| N-H | [NH]Cc1coc(CO)n1 + [H] | 422 |
| C-C | [CH2]N + OCc1n[c]co1 | 436 |
| O-H | NCc1coc(C[O])n1 + [H] | 451 |
| C-C | NCc1co[c]n1 + [CH2]O | 452 |
| C-H | NCc1[c]oc(CO)n1 + [H] | 509 |

COCNCOC:

| bond | radicals formed | bond dissociation enthalpy (kJ/mol) |
| --- | --- | --- |
| C-O | [CH3] + COCNC[O] | 346 |
| C-O | C[O] + [CH2]NCOC | 348 |
| C-N | [CH2]OC + COC[NH] | 354 |
| C-H | CO[CH]NCOC + [H] | 395 |
| C-H | [CH2]OCNCOC + [H] | 402 |
| N-H | COC[N]COC + [H] | 411 |